# Calculated deprotonation enthalpies (isolated molecules, 298.15 K, from a machine-learned potential, ±0.02 eV)

## NCCCCCS

ion formed	atom	deprotonation enthalpy (eV)
NCCCCC[S-]	S	15.141
[NH-]CCCCCS	N	16.920

## COC(=O)CCC(C)C(C)C

ion formed	atom	deprotonation enthalpy (eV)
COC(=O)[CH-]CC(C)C(C)C	C	15.958